Tautomers (computed, gas phase, 298.15 K, ±0.011 to 0.03 eV):

tautomer A: tautomer B, ΔH (A to B) (eV), ΔG (A to B) (eV)
- C=C(O)Nc1ccc2ccc(C#N)cc2n1: CC(=O)Nc1ccc2ccc(C#N)cc2n1, -0.891, -0.928
- CC(O)=Nc1ccc2ccc(C#N)cc2n1: CC(=O)Nc1ccc2ccc(C#N)cc2n1, -0.249, -0.281
- CC(=O)N=c1ccc2ccc(C#N)cc2[nH]1: CC(=O)Nc1ccc2ccc(C#N)cc2n1, -0.255, -0.276
- C=C(O)N=c1ccc2ccc(C#N)cc2[nH]1: CC(=O)Nc1ccc2ccc(C#N)cc2n1, -1.254, -1.291
- C=CCCCNC(=C)O: C=CCCCNC(C)=O, -1.080, -1.112
- C=CCCCN=C(C)O: C=CCCCNC(C)=O, -0.582, -0.576
- N#CN1CCOC(=CO)C1: N#CN1CCOC(C=O)C1, -0.223, -0.242
- OCCC=C(O)O: O=C(O)CCCO, -0.967, -0.972
- O=Cc1ccc2c(c1)C(=O)C=CC2: O=Cc1ccc2cccc(O)c2c1, -0.415, -0.392
- O=CC1C=CC2=CC=CC(=O)C2=C1: O=Cc1ccc2cccc(O)c2c1, -1.575, -1.535
- O=C1C=CC=c2ccc(=CO)cc21: O=Cc1ccc2cccc(O)c2c1, -1.223, -1.213
- COCNC(O)=NCCN: COCNC(=O)NCCN, -0.717, -0.733
- COCN=C(O)NCCN: COCNC(=O)NCCN, -0.663, -0.699
- CC(Cl)CC=CO: CC(Cl)CCC=O, -0.380, -0.397
- C=C(O)OCCC(Cc1ccccc1)CC(C)C: CC(=O)OCCC(Cc1ccccc1)CC(C)C, -1.141, -1.164
- C=C(O)OCNS(=O)(=O)c1cccc(CO)c1: CC(=O)OCNS(=O)(=O)c1cccc(CO)c1, -1.269, -1.284
- C=C(O)N=NC=CC: C=CC=NNC(C)=O, -0.854, -0.887
- CC=CN=NC(C)=O: C=CC=NNC(C)=O, -0.610, -0.587
- C=CC=NN=C(C)O: C=CC=NNC(C)=O, -0.185, -0.205
- C=CC=NNC(=C)O: C=CC=NNC(C)=O, -1.068, -1.084
- CCCOC(O)=CC1CC1: CCCOC(=O)CC1CC1, -1.115, -1.106
- N=CCCCl: NC=CCCl, -0.006, 0.010